Computed bonds broken and formed (isolated molecules, 298.15 K, bond dissociation enthalpies in kJ/mol, ±2 kJ/mol)

NC(=O)C1CCCC1N + hydrogen bromide, Br -> NC(=O)C1CCCC1Br + ammonia, N
Broken: C-N in NC(=O)C1CCCC1N 364.6, Br-H in hydrogen bromide, Br 364.7
Formed: C-Br in NC(=O)C1CCCC1Br 291.5, N-H in ammonia, N 448.6
ΔH = 729.3 - 740.1 = -10.8 kJ/mol

NC1CCCC1C(=O)O + hydrogen peroxide, OO -> hydroxylamine, NO + O=C(O)C1CCCC1O
Broken: N-C in NC1CCCC1C(=O)O 359.0, O-O in hydrogen peroxide, OO 209.5
Formed: N-O in hydroxylamine, NO 265.9, C-O in O=C(O)C1CCCC1O 399.0
ΔH = 568.5 - 664.9 = -96.4 kJ/mol

NC1CCCC1C1CC1 + water, O -> hydroxycyclopropane, OC1CC1 + aminocyclopentane, NC1CCCC1
Broken: C-C in NC1CCCC1C1CC1 403.8, O-H in water, O 496.4
Formed: C-O in hydroxycyclopropane, OC1CC1 429.6, C-H in aminocyclopentane, NC1CCCC1 407.0
ΔH = 900.2 - 836.6 = 63.6 kJ/mol

NC1CCCC1[N+](=O)[O-] + chloromethane, CCl -> methylamine, CN + O=[N+]([O-])C1CCCC1Cl
Broken: N-C in NC1CCCC1[N+](=O)[O-] 352.3, C-Cl in chloromethane, CCl 349.7
Formed: N-C in methylamine, CN 352.4, C-Cl in O=[N+]([O-])C1CCCC1Cl 338.0
ΔH = 702.0 - 690.4 = 11.6 kJ/mol

NCC1CCCC1C=O + hydrogen bromide, Br -> NBr + CC1CCCC1C=O
Broken: N-C in NCC1CCCC1C=O 364.5, Br-H in hydrogen bromide, Br 364.7
Formed: N-Br in NBr 217.8, C-H in CC1CCCC1C=O 425.6
ΔH = 729.2 - 643.4 = 85.8 kJ/mol